Reaction enthalpies from bond strengths (calculated, isolated molecules, 298.15 K, bond dissociation enthalpies in kJ/mol, from a machine-learned potential, ±2 kJ/mol):

CC(C)C1CNC1=O + OO → CO + CC(O)C1CNC1=O
Broken: C-C in CC(C)C1CNC1=O 368.1, O-O in OO 209.5
Formed: C-O in CO 384.1, C-O in CC(O)C1CNC1=O 402.6
ΔH = 577.6 - 786.7 = -209.1 kJ/mol